# Conformers, calculated (isolated molecules, atoms numbered as in the SMILES, hydrogens last, machine-learned potential, ±0.4 kJ/mol)

## NC(=O)[C@H]1CCC[C@H](C(=O)O)CS1

{"conformer": "1", "shape": "H14-N1-C2-O3 -164°; N1-C2-C4-C5 143°; C7-C8-C9-O10 6°; C8-C9-O11-H24 -180°", "delta_e_kj_per_mol": 0.00}
{"conformer": "2", "shape": "H14-N1-C2-O3 -6°; N1-C2-C4-C5 -165°; C7-C8-C9-O10 -100°; C8-C9-O11-H24 -177°", "delta_e_kj_per_mol": 1.72}
{"conformer": "3", "shape": "H14-N1-C2-O3 -161°; N1-C2-C4-C5 147°; C7-C8-C9-O10 -163°; C8-C9-O11-H24 178°", "delta_e_kj_per_mol": 4.33}
{"conformer": "4", "shape": "H14-N1-C2-O3 -169°; N1-C2-C4-C5 -164°; C7-C8-C9-O10 120°; C8-C9-O11-H24 -180°", "delta_e_kj_per_mol": 5.10}
{"conformer": "5", "shape": "H14-N1-C2-O3 -168°; N1-C2-C4-C5 174°; C7-C8-C9-O10 -106°; C8-C9-O11-H24 -178°", "delta_e_kj_per_mol": 7.06}

## NC(=O)[C@H]1CCC[C@@H](C(=O)O)CS1

{"conformer": "1", "shape": "H14-N1-C2-O3 7°; N1-C2-C4-C5 -116°; C7-C8-C9-O10 110°; C8-C9-O11-H24 178°", "delta_e_kj_per_mol": 0.00}
{"conformer": "2", "shape": "H14-N1-C2-O3 -8°; N1-C2-C4-C5 -172°; C7-C8-C9-O10 127°; C8-C9-O11-H24 180°", "delta_e_kj_per_mol": 1.10}
{"conformer": "3", "shape": "H14-N1-C2-O3 -162°; N1-C2-C4-C5 147°; C7-C8-C9-O10 109°; C8-C9-O11-H24 178°", "delta_e_kj_per_mol": 2.81}
{"conformer": "4", "shape": "H14-N1-C2-O3 -169°; N1-C2-C4-C5 -165°; C7-C8-C9-O10 -20°; C8-C9-O11-H24 177°", "delta_e_kj_per_mol": 4.34}

## NC(=O)[C@H]1CCC[C@H]([C@H](O)Br)C1

{"conformer": "1", "shape": "H13-N1-C2-O3 -168°; N1-C2-C4-C5 -156°; C7-C8-C9-O10 -70°; C8-C9-O10-H24 173°; C2 on C4 axial; C9 on C8 equatorial", "delta_e_kj_per_mol": 0.00}
{"conformer": "2", "shape": "H13-N1-C2-O3 -170°; N1-C2-C4-C5 53°; C7-C8-C9-O10 -178°; C8-C9-O10-H24 -48°; C2 on C4 axial; C9 on C8 equatorial", "delta_e_kj_per_mol": 2.76}
{"conformer": "3", "shape": "H13-N1-C2-O3 11°; N1-C2-C4-C5 179°; C7-C8-C9-O10 58°; C8-C9-O10-H24 176°; C2 on C4 axial; C9 on C8 equatorial", "delta_e_kj_per_mol": 5.33}
{"conformer": "4", "shape": "H13-N1-C2-O3 -168°; N1-C2-C4-C5 62°; C7-C8-C9-O10 -68°; C8-C9-O10-H24 177°; C2 on C4 axial; C9 on C8 equatorial", "delta_e_kj_per_mol": 5.36}
{"conformer": "5", "shape": "H13-N1-C2-O3 -10°; N1-C2-C4-C5 149°; C7-C8-C9-O10 -174°; C8-C9-O10-H24 -176°; C2 on C4 equatorial; C9 on C8 axial", "delta_e_kj_per_mol": 6.67}

## NC(=O)[C@H]1CCC[C@@H]([C@H](O)Br)C1

{"conformer": "1", "shape": "H13-N1-C2-O3 -177°; N1-C2-C4-C5 122°; C7-C8-C9-O10 -55°; C8-C9-O10-H24 179°; C2 on C4 equatorial; C9 on C8 equatorial", "delta_e_kj_per_mol": 0.00}
{"conformer": "2", "shape": "H13-N1-C2-O3 4°; N1-C2-C4-C5 108°; C7-C8-C9-O10 54°; C8-C9-O10-H24 174°; C2 on C4 equatorial; C9 on C8 equatorial", "delta_e_kj_per_mol": 0.91}
{"conformer": "3", "shape": "H13-N1-C2-O3 -173°; N1-C2-C4-C5 136°; C7-C8-C9-O10 -174°; C8-C9-O10-H24 179°; C2 on C4 equatorial; C9 on C8 equatorial", "delta_e_kj_per_mol": 0.92}
{"conformer": "4", "shape": "H13-N1-C2-O3 2°; N1-C2-C4-C5 -61°; C7-C8-C9-O10 56°; C8-C9-O10-H24 176°; C2 on C4 equatorial; C9 on C8 equatorial", "delta_e_kj_per_mol": 5.55}

## NC(=O)[C@H]1CCC[C@H]([C@H](O)c2cnn[nH]2)C1

{"conformer": "1", "shape": "H17-N1-C2-O3 176°; N1-C2-C4-C5 -164°; C7-C8-C9-O10 -66°; C8-C9-O10-H28 69°; C8-C9-C11-C12 -49°; C2 on C4 axial; C9 on C8 equatorial", "delta_e_kj_per_mol": 0.00}
{"conformer": "2", "shape": "H17-N1-C2-O3 179°; N1-C2-C4-C5 -161°; C7-C8-C9-O10 177°; C8-C9-O10-H28 179°; C8-C9-C11-C12 -115°; C2 on C4 axial; C9 on C8 equatorial", "delta_e_kj_per_mol": 4.18}
{"conformer": "3", "shape": "H17-N1-C2-O3 -170°; N1-C2-C4-C5 55°; C7-C8-C9-O10 -169°; C8-C9-O10-H28 -61°; C8-C9-C11-C12 15°; C2 on C4 axial; C9 on C8 equatorial", "delta_e_kj_per_mol": 8.12}
{"conformer": "4", "shape": "H17-N1-C2-O3 167°; N1-C2-C4-C5 -180°; C7-C8-C9-O10 -171°; C8-C9-O10-H28 -73°; C8-C9-C11-C12 19°; C2 on C4 axial; C9 on C8 equatorial", "delta_e_kj_per_mol": 10.49}
{"conformer": "5", "shape": "H17-N1-C2-O3 -8°; N1-C2-C4-C5 65°; C7-C8-C9-O10 -179°; C8-C9-O10-H28 -168°; C8-C9-C11-C12 72°; C2 on C4 axial; C9 on C8 equatorial", "delta_e_kj_per_mol": 13.54}

## NC(=O)[C@H]1CCC[C@H]([C@@H](O)c2cnn[nH]2)C1

{"conformer": "1", "shape": "H17-N1-C2-O3 -3°; N1-C2-C4-C5 49°; C7-C8-C9-O10 52°; C8-C9-O10-H28 159°; C8-C9-C11-C12 164°; C2 on C4 axial; C9 on C8 equatorial; hydrogen bond N15-H···O3 1.98 Å", "delta_e_kj_per_mol": 0.00}
{"conformer": "2", "shape": "H17-N1-C2-O3 -168°; N1-C2-C4-C5 158°; C7-C8-C9-O10 72°; C8-C9-O10-H28 -171°; C8-C9-C11-C12 106°; C2 on C4 equatorial; C9 on C8 axial", "delta_e_kj_per_mol": 14.60}
{"conformer": "3", "shape": "H17-N1-C2-O3 164°; N1-C2-C4-C5 -176°; C7-C8-C9-O10 -59°; C8-C9-O10-H28 -70°; C8-C9-C11-C12 53°; C2 on C4 axial; C9 on C8 equatorial", "delta_e_kj_per_mol": 18.40}
{"conformer": "4", "shape": "H17-N1-C2-O3 3°; N1-C2-C4-C5 139°; C7-C8-C9-O10 170°; C8-C9-O10-H28 -49°; C8-C9-C11-C12 82°", "delta_e_kj_per_mol": 21.14}
{"conformer": "5", "shape": "H17-N1-C2-O3 -171°; N1-C2-C4-C5 -65°; C7-C8-C9-O10 48°; C8-C9-O10-H28 74°; C8-C9-C11-C12 -29°; C2 on C4 equatorial; C9 on C8 axial", "delta_e_kj_per_mol": 31.44}